Computed bonds broken and formed (isolated molecules, 298.15 K, bond dissociation enthalpies in kJ/mol, ±2 kJ/mol)

C=C(c1ccco1)C1CC1 + hydrogen peroxide, OO → C=C(O)C1CC1 + 2-hydroxyfuran, Oc1ccco1
Broken: C-C in C=C(c1ccco1)C1CC1 514.4, O-O in hydrogen peroxide, OO 209.5
Formed: C-O in C=C(O)C1CC1 448.9, C-O in 2-hydroxyfuran, Oc1ccco1 493.6
ΔH = 723.9 - 942.5 = -218.6 kJ/mol

CC(=O)c1cnc(C(C)C)cn1 + hydrogen chloride, Cl → CC(C)c1cnc(Cl)cn1 + acetaldehyde, CC=O
Broken: C-C in CC(=O)c1cnc(C(C)C)cn1 392.1, Cl-H in hydrogen chloride, Cl 431.1
Formed: C-Cl in CC(C)c1cnc(Cl)cn1 387.2, C-H in acetaldehyde, CC=O 372.9
ΔH = 823.2 - 760.1 = 63.1 kJ/mol

Cc1ccc2ccc(Cl)cc2n1 + chloromethane, CCl → methane, C + Cc1ccc2c(Cl)cc(Cl)cc2n1
Broken: H-C in Cc1ccc2ccc(Cl)cc2n1 472.8, C-Cl in chloromethane, CCl 349.7
Formed: H-C in methane, C 438.0, C-Cl in Cc1ccc2c(Cl)cc(Cl)cc2n1 403.6
ΔH = 822.5 - 841.6 = -19.1 kJ/mol

CC(C)C(N)C(=O)OCF + hydrogen chloride, Cl → NC(Cl)C(=O)OCF + propane, CCC
Broken: C-C in CC(C)C(N)C(=O)OCF 282.2, Cl-H in hydrogen chloride, Cl 431.1
Formed: C-Cl in NC(Cl)C(=O)OCF 271.8, C-H in propane, CCC 411.8
ΔH = 713.3 - 683.6 = 29.7 kJ/mol